## Conformers (computed, isolated molecules, atoms numbered as in the SMILES, hydrogens last, machine-learned potential, ±0.1 kcal/mol)

### CS[C@@H]1C[C@H]1CC(C)=O

conformer: shape, energy above the lowest (kcal/mol)
1: C1-S2-C3-C4 145°; C4-C5-C6-C7 158°; C5-C6-C7-C8 -178°, 0.00
2: C1-S2-C3-C4 145°; C4-C5-C6-C7 145°; C5-C6-C7-C8 79°, 0.91
3: C1-S2-C3-C4 -76°; C4-C5-C6-C7 144°; C5-C6-C7-C8 45°, 1.21
4: C1-S2-C3-C4 144°; C4-C5-C6-C7 -86°; C5-C6-C7-C8 176°, 1.36
5: C1-S2-C3-C4 -75°; C4-C5-C6-C7 -89°; C5-C6-C7-C8 179°, 1.38

### CS[C@@H]1C[C@@H]1CN

1: C1-S2-C3-C4 152°; C4-C5-C6-N7 -159°; C5-C6-N7-H17 179°, 0.00
2: C1-S2-C3-C4 -72°; C4-C5-C6-N7 -153°; C5-C6-N7-H17 66°, 0.04
3: C1-S2-C3-C4 148°; C4-C5-C6-N7 82°; C5-C6-N7-H17 -178°, 0.72
4: C1-S2-C3-C4 169°; C4-C5-C6-N7 -151°; C5-C6-N7-H17 -54°, 0.90
5: C1-S2-C3-C4 -75°; C4-C5-C6-N7 88°; C5-C6-N7-H17 179°, 1.01